**Bonds broken and formed, computed (gas phase, 298.15 K, bond dissociation enthalpies in kcal/mol, machine-learned potential, ±0.5 kcal/mol)**

C=CCCSCC#N + CCl (chloromethane) -> CC#N (acetonitrile) + C=CCCSCCl
Broken: C-C in C=CCCSCC#N 111.4, C-Cl in CCl (chloromethane) 83.6
Formed: C-C in CC#N (acetonitrile) 122.3, C-Cl in C=CCCSCCl 76.1
ΔH = 195.0 - 198.4 = -3.4 kcal/mol

CCC(=O)CCC(=O)CC(=O)O + C (methane) -> CC (ethane) + CC(=O)CCC(=O)CC(=O)O
Broken: C-C in CCC(=O)CCC(=O)CC(=O)O 85.1, C-H in C (methane) 104.7
Formed: C-C in CC (ethane) 90.0, C-H in CC(=O)CCC(=O)CC(=O)O 96.8
ΔH = 189.8 - 186.8 = 3.0 kcal/mol

O=CC(O)C(O)Br + F (hydrogen fluoride) -> O=CC(O)F + OCBr
Broken: C-C in O=CC(O)C(O)Br 68.9, F-H in F (hydrogen fluoride) 136.3
Formed: C-F in O=CC(O)F 97.0, C-H in OCBr 96.0
ΔH = 205.2 - 193.0 = 12.2 kcal/mol